Bond lengths and angles of CC(C)CC(=O)/N=C\c1ccc([N+](=O)[O-])cc1 (calculated, isolated molecules, atoms numbered as in the SMILES, hydrogens last):

bond: length (Å)
C1-C2: 1.524
C2-C3: 1.524
C2-C4: 1.523
C4-C5: 1.512
C5=O6: 1.209
C5-N7: 1.401
N7=C8: 1.270
C8-C9: 1.478
C9:C10: 1.398
C10:C11: 1.386
C11:C12: 1.386
C12-N13: 1.471
N13=O14: 1.222
N13-O15: 1.221
C12:C16: 1.386
C16:C17: 1.388
C17:C9: 1.399

angle: value (degrees)
C1-C2-C3: 110.5
C1-C2-C4: 111.5
C3-C2-C4: 109.6
C2-C4-C5: 114.4
C4-C5-O6: 124.7
C4-C5-N7: 113.1
O6-C5-N7: 121.8
C5-N7-C8: 125.6
N7-C8-C9: 128.8
C8-C9-C10: 117.2
C8-C9-C17: 123.3
C10-C9-C17: 119.5
C9-C10-C11: 120.9
C10-C11-C12: 118.1